Geometry (computed, isolated molecules, Å, at the energy minimum)

15
C4H6N2O2S
C 1.4977 -1.3122 -0.6015
C -0.5677 0.0877 -0.4492
C -1.0273 1.6284 1.0005
O 1.5683 -1.6676 0.7591
N -1.8664 2.0781 0.1030
O -0.8686 2.2247 2.1835
S -1.7483 1.0721 -1.2015
C 0.0597 -1.1156 -1.0736
H 1.9458 -2.1306 -1.1615
H 0.0267 -1.0195 -2.1599
N -0.2741 0.5210 0.7535
H -0.5216 -1.9981 -0.7998
H 2.0765 -0.4059 -0.8054
H 1.1586 -0.9472 1.2528
H -1.4592 2.9848 2.2000
SMILES: OCCc1nc(O)ns1

36
C13H16F3NO2S
H -2.3257 0.4051 -3.0409
H -1.8178 -1.7738 -2.5860
C 1.9360 0.6449 -0.7129
O 1.7000 -1.7327 -3.3906
C 1.2940 -0.8677 -2.3963
C 0.7798 -2.3225 -4.1971
H 1.7372 -0.5016 3.9970
C 1.3552 0.2402 3.2986
C 0.7983 1.4933 4.0137
C -1.8426 0.2609 -0.9463
O -2.7213 -1.5178 -2.3744
C -2.6863 -0.1237 -2.1532
H -2.0500 1.2911 -0.6482
F 0.0411 -1.4406 -4.8563
S 0.1469 1.9782 0.8509
H -0.8370 2.7846 3.2757
C 2.3176 -0.2112 -1.7276
H 0.5042 -0.8791 1.5988
H -1.3730 1.3211 4.0866
H -0.4387 -0.9605 3.0829
C 0.1883 -0.3074 2.4706
H 2.6787 1.1838 -0.1417
H 0.7434 1.3510 5.0912
C 0.5821 0.8261 -0.4137
H 2.1758 0.5196 2.6393
C -0.6376 0.9253 2.1238
N 0.0151 -0.7263 -2.1431
F 1.4569 -3.0411 -5.0746
C -0.6076 1.7299 3.4254
F -0.0357 -3.1369 -3.5360
C -0.3639 0.1221 -1.1699
H 3.3484 -0.3787 -1.9971
H -3.7154 0.1831 -1.9766
H 1.4416 2.3521 3.8346
H -1.6495 0.6878 1.8034
H -2.1387 -0.3787 -0.1100
SMILES: OCCc1nc(OC(F)(F)F)ccc1SC1CCCC1

28
C10H13N3O2
C -0.7862 0.6510 1.4606
C -0.8563 -3.3420 -1.7399
H 0.5686 5.2214 2.7634
O 0.8241 -2.8495 -3.4330
N 1.9972 2.2669 1.8320
H -1.9726 -2.4565 0.6554
O -0.1827 3.4599 1.8204
H 1.3414 4.7877 1.1496
H 0.9202 2.8432 3.5276
C -0.6414 -2.0916 -0.9528
N -1.3071 -1.8375 0.2299
H -0.0928 1.9359 -0.2220
H -1.8934 -3.6682 -1.6309
H 2.4861 0.8869 0.4676
H -0.2151 -4.1378 -1.3540
C 1.6688 1.4506 0.9125
H -1.7076 1.2250 1.4044
N 0.2224 -1.1392 -1.2770
C 1.0345 3.0803 2.4762
C 0.2971 1.1217 0.3875
C -0.7680 -0.6650 0.7022
H -1.1731 -2.3274 -3.6080
C 0.8294 4.4567 2.0439
H 1.0149 -2.0628 -2.9030
H -0.4286 0.6258 2.4885
C 0.1245 -0.2669 -0.2155
C -0.5388 -3.1294 -3.2165
H -0.7656 -4.0394 -3.7690
SMILES: OCCc1nc2c([nH]1)C[C@H]2/C=N\[C@H]1CO1

32
C12H10FN5O3S
H -2.9307 2.2906 -2.1335
C -1.2565 0.3823 -0.8982
O 1.0035 -2.5760 -4.2642
C -2.9366 1.7259 -0.0408
F -3.8802 1.0564 0.7339
N -0.8292 1.2865 1.3078
H 3.0115 -3.2292 -1.6431
C -1.5781 1.1504 0.1931
O 1.1533 0.6853 2.3917
N 0.4677 -1.1600 -1.8458
H -1.0555 2.1769 3.2224
H 0.8265 -3.9296 -2.7035
C 1.6155 -1.6382 -1.4608
N 1.0197 2.3148 5.5102
O -2.1685 0.3957 -1.8893
C 0.3019 0.6296 1.3333
C -0.0503 -0.3331 -0.8802
C 0.7302 -0.1858 0.2695
N -0.2481 2.0677 3.8122
H 3.1589 -1.9732 -2.8691
C 1.6906 1.5531 4.6064
S 2.1619 -1.1252 0.1134
H 2.2220 -4.0983 -3.7723
N -0.1500 2.6285 5.0328
H 0.4300 -1.9478 -3.8102
C -3.1340 1.4129 -1.5221
C 1.5869 -3.3763 -3.2632
H 2.6785 1.1730 4.7837
H -4.1286 1.0287 -1.7238
C 2.4423 -2.5646 -2.2950
C 0.8788 1.3947 3.5151
H -3.0334 2.7841 0.1895
SMILES: OCCc1nc2c3c(nc(Oc4cnn[nH]4)c2s1)[C@H](F)CO3

21
C9H9NO2
H 2.3367 2.3783 2.8500
C -1.9533 -2.3131 -1.3891
C -0.2048 -0.2277 -1.3636
C -0.6021 -0.6862 -2.6045
H -1.8867 -2.2613 0.7724
H 1.0883 2.8352 0.7619
C -1.4957 -1.7524 -2.5896
H 2.5189 1.8625 0.4417
O 0.6574 0.7972 -1.0729
H -0.2446 -0.2466 -3.5229
C -1.5363 -1.8323 -0.1543
H -0.0740 0.9624 2.7633
H 2.1761 0.6399 2.5845
O 0.4657 1.6822 3.1099
C 1.6955 1.6092 2.4250
H -1.8468 -2.1578 -3.5273
H -2.6481 -3.1394 -1.4296
N -0.0401 -0.0612 0.8840
C -0.6428 -0.7679 -0.1610
C 1.5432 1.8573 0.9304
C 0.6934 0.8216 0.2916
SMILES: OCCc1nc2ccccc2o1

15
C4H7N3O
O 1.2286 2.0105 0.7171
H -0.5492 1.4333 1.6158
N -0.3249 -2.4381 -0.4191
C 0.8966 -2.0617 -0.0212
H -0.5749 2.8991 0.6328
H 1.5863 1.1170 0.6447
H -0.2391 1.5097 -1.4115
N 0.9718 -0.7474 0.0039
C -0.2767 -0.3539 -0.3986
C -0.1776 1.8877 0.6910
H -1.7535 1.1334 -0.5849
N -1.0990 -1.3543 -0.6623
H 1.6796 -2.7534 0.2345
H -0.6994 -3.3611 -0.5368
C -0.6686 1.0792 -0.5054
SMILES: OCCc1nc[nH]n1